Bond dissociation enthalpy by substituent (computed, gas phase, 298.15 K, from a machine-learned potential, ±0.4 kcal/mol)

substituent: molecule; product; bond dissociation enthalpy (kcal/mol)
vinyl: C=CCC#CCO; C=C[CH]C#CCO + [H]; 78.7
4-(trifluoromethyl)phenyl: OCC#CCc1ccc(C(F)(F)F)cc1; OCC#C[CH]c1ccc(C(F)(F)F)cc1 + [H]; 79.4
acetamido: CC(=O)NCC#CCO; CC(=O)N[CH]C#CCO + [H]; 81.8
mercapto: OCC#CCS; OCC#C[CH]S + [H]; 83.2
acetyl: CC(=O)CC#CCO; CC(=O)[CH]C#CCO + [H]; 83.4
cyclopropyl: OCC#CCC1CC1; OCC#C[CH]C1CC1 + [H]; 85.9
nitro: O=[N+]([O-])CC#CCO; O=[N+]([O-])[CH]C#CCO + [H]; 87.0
benzyl: OCC#CCCc1ccccc1; OCC#C[CH]Cc1ccccc1 + [H]; 88.6
tert-butyl: CC(C)(C)CC#CCO; CC(C)(C)[CH]C#CCO + [H]; 89.9
hydroxymethyl: OCC#CCCO; OCC#C[CH]CO + [H]; 90.6
H: CC#CCO; [CH2]C#CCO + [H]; 91.2
trifluoromethyl: OCC#CCC(F)(F)F; OCC#C[CH]C(F)(F)F + [H]; 91.8

ethyl: CCNC(=O)NCC; CC[NH] + CCN[C]=O; 93.1
methyl: CCNC(=O)NC; CCN[C]=O + C[NH]; 93.4
nitro: CCNC(=O)N[N+](=O)[O-]; CCN[C]=O + [NH][N+](=O)[O-]; 93.7
cyanomethyl: CCNC(=O)NCC#N; CCN[C]=O + N#CC[NH]; 94.1
chloromethyl: CCNC(=O)NCCl; CCN[C]=O + [NH]CCl; 94.2
methoxymethyl: CCNC(=O)NCOC; CCN[C]=O + COC[NH]; 95.6
hydroxymethyl: CCNC(=O)NCO; CCN[C]=O + [NH]CO; 96.3
H: CCNC(N)=O; CCN[C]=O + [NH2]; 96.6
formyl: CCNC(=O)NC=O; CCN[C]=O + [NH]C=O; 105.4

4-cyanophenyl: CC(C)CC(=S)OCc1ccc(C#N)cc1; CC(C)CC(=S)O[CH]c1ccc(C#N)cc1 + [H]; 85.4
ethyl: CCCOC(=S)CC(C)C; CC[CH]OC(=S)CC(C)C + [H]; 98.0
methylsulfinyl: CC(C)CC(=S)OCS(C)=O; CC(C)CC(=S)O[CH]S(C)=O + [H]; 98.6
propargyl: C#CCCOC(=S)CC(C)C; C#CC[CH]OC(=S)CC(C)C + [H]; 99.1
H: COC(=S)CC(C)C; [CH2]OC(=S)CC(C)C + [H]; 99.4
trifluoromethoxy: CC(C)CC(=S)OCOC(F)(F)F; CC(C)CC(=S)O[CH]OC(F)(F)F + [H]; 101.0